# Computed conformers (isolated molecules, atoms numbered as in the SMILES, hydrogens last, ±0.004 eV)

## C[S@@](=O)C[C@@H](CN)C(=O)O

| conformer | shape | energy above the lowest (eV) |
| --- | --- | --- |
| 1 | C1-S2-C4-C5 -70°; S2-C4-C5-C6 140°; C4-C5-C6-N7 -174°; C5-C6-N7-H19 -73°; C4-C5-C8-O9 -114°; hydrogen bond O10-H···O3 1.72 Å | 0.000 |
| 2 | C1-S2-C4-C5 172°; S2-C4-C5-C6 55°; C4-C5-C6-N7 53°; C5-C6-N7-H19 153°; C4-C5-C8-O9 -172°; hydrogen bond N7-H···O3 2.23 Å | 0.082 |
| 3 | C1-S2-C4-C5 -168°; S2-C4-C5-C6 -39°; C4-C5-C6-N7 -57°; C5-C6-N7-H19 -77°; C4-C5-C8-O9 135°; hydrogen bond O10-H···O3 1.66 Å | 0.083 |
| 4 | C1-S2-C4-C5 -96°; S2-C4-C5-C6 72°; C4-C5-C6-N7 52°; C5-C6-N7-H19 -173°; C4-C5-C8-O9 -117° | 0.098 |
| 5 | C1-S2-C4-C5 -178°; S2-C4-C5-C6 168°; C4-C5-C6-N7 -179°; C5-C6-N7-H19 55°; C4-C5-C8-O9 -42° | 0.127 |

## O=C[C@@H]1CC[C@@H](Oc2ccccc2)C1=O

| conformer | shape | energy above the lowest (eV) |
| --- | --- | --- |
| 1 | O1-C2-C3-C4 -3°; C5-C6-O7-C8 -168°; C6-O7-C8-C9 -9° | 0.000 |
| 2 | O1-C2-C3-C4 -3°; C5-C6-O7-C8 -164°; C6-O7-C8-C9 -15° | 0.000 |
| 3 | O1-C2-C3-C4 -3°; C5-C6-O7-C8 -156°; C6-O7-C8-C9 -15° | 0.030 |
| 4 | O1-C2-C3-C4 -3°; C5-C6-O7-C8 -79°; C6-O7-C8-C9 178° | 0.056 |

## O=C[C@@H]1CC[C@H](Oc2ccccc2)C1=O

| conformer | shape | energy above the lowest (eV) |
| --- | --- | --- |
| 1 | O1-C2-C3-C4 -8°; C5-C6-O7-C8 155°; C6-O7-C8-C9 17° | 0.000 |
| 2 | O1-C2-C3-C4 -10°; C5-C6-O7-C8 169°; C6-O7-C8-C9 8° | 0.002 |
| 3 | O1-C2-C3-C4 -8°; C5-C6-O7-C8 80°; C6-O7-C8-C9 0° | 0.025 |
| 4 | O1-C2-C3-C4 -11°; C5-C6-O7-C8 77°; C6-O7-C8-C9 5° | 0.055 |

## CC(=O)[C@@H](Br)CCC1CCC1

| conformer | shape | energy above the lowest (eV) |
| --- | --- | --- |
| 1 | C1-C2-C4-Br5 78°; C2-C4-C6-C7 70°; C4-C6-C7-C8 -178°; C6-C7-C8-C9 171° | 0.000 |
| 2 | C1-C2-C4-Br5 78°; C2-C4-C6-C7 70°; C4-C6-C7-C8 178°; C6-C7-C8-C9 -67° | 0.004 |

## CN(C)[C@@H](O)/C=C/Cc1ccccc1

| conformer | shape | energy above the lowest (eV) |
| --- | --- | --- |
| 1 | C1-N2-C4-O5 -70°; N2-C4-O5-H22 -44°; N2-C4-C6-C7 101°; C6-C7-C8-C9 116°; C7-C8-C9-C10 122° | 0.000 |
| 2 | C1-N2-C4-O5 -71°; N2-C4-O5-H22 -43°; N2-C4-C6-C7 102°; C6-C7-C8-C9 1°; C7-C8-C9-C10 89° | 0.004 |
| 3 | C1-N2-C4-O5 67°; N2-C4-O5-H22 -72°; N2-C4-C6-C7 -132°; C6-C7-C8-C9 2°; C7-C8-C9-C10 -88° | 0.021 |
| 4 | C1-N2-C4-O5 -175°; N2-C4-O5-H22 55°; N2-C4-C6-C7 126°; C6-C7-C8-C9 -3°; C7-C8-C9-C10 90° | 0.035 |
| 5 | C1-N2-C4-O5 -177°; N2-C4-O5-H22 55°; N2-C4-C6-C7 125°; C6-C7-C8-C9 113°; C7-C8-C9-C10 -79° | 0.043 |